Calculated enthalpies of homolysis of C#CC=CC=CC=O (gas phase, 298.15 K, ±0.5 kcal/mol)

{"bond": "C-C", "radicals_formed": "[C]#C + [CH]=CC=CC=O", "enthalpy_of_homolysis_kcal_per_mol": 139.7}
{"bond": "C-H", "radicals_formed": "[C]#CC=CC=CC=O + hydrogen atom ([H])", "enthalpy_of_homolysis_kcal_per_mol": 130.3}
{"bond": "C-C", "radicals_formed": "[CH]=CC#C + [CH]=CC=O", "enthalpy_of_homolysis_kcal_per_mol": 121.1}
{"bond": "C-H", "radicals_formed": "C#CC=CC=[C]C=O + hydrogen atom ([H])", "enthalpy_of_homolysis_kcal_per_mol": 113.3}
{"bond": "C-H", "radicals_formed": "C#C[C]=CC=CC=O + hydrogen atom ([H])", "enthalpy_of_homolysis_kcal_per_mol": 102.4}
{"bond": "C-H", "radicals_formed": "C#CC=[C]C=CC=O + hydrogen atom ([H])", "enthalpy_of_homolysis_kcal_per_mol": 102.4}
{"bond": "C-H", "radicals_formed": "C#CC=C[C]=CC=O + hydrogen atom ([H])", "enthalpy_of_homolysis_kcal_per_mol": 99.2}
{"bond": "C-C", "radicals_formed": "[CH]=CC=CC#C + formyl radical ([CH]=O)", "enthalpy_of_homolysis_kcal_per_mol": 98.5}
{"bond": "C-H", "radicals_formed": "C#CC=CC=C[C]=O + hydrogen atom ([H])", "enthalpy_of_homolysis_kcal_per_mol": 90.7}